Isomers (computed, gas phase, 298.15 K)

C15H25BFNO4S (±0.3 kcal/mol):

| isomer | relative enthalpy (kcal/mol) |
| --- | --- |
| C=C[C@H]1C[C@H]2[C@@H](CCS1)CC[C@](F)(OC)C[C@H]2B(O)OC(N)=O | 0.0 |
| C=C[C@H]1C[C@H]2[C@@H](CCS1)CC[C@](F)(OC)C[C@@H]2B(O)OC(N)=O | 0.6 |
| C=C[C@H]1C[C@H]2[C@H](CCS1)CC[C@](F)(OC)C[C@@H]2B(O)OC(N)=O | 1.2 |
| C=C[C@H]1C[C@H]2[C@H](CCS1)CC[C@](F)(OC)C[C@H]2B(O)OC(N)=O | 3.3 |

C13H20O (±0.6 kcal/mol):

| isomer | relative enthalpy (kcal/mol) |
| --- | --- |
| Cc1ccc(C[C@H](O)C(C)(C)C)cc1 | 0.0 |
| CC(C)(C)C[C@H](O)Cc1ccccc1 | 2.8 |
| CC(C)C[C@H](O)CCc1ccccc1 | 4.8 |
| CC(=O)C/C=C/C=C/C=C/C(C)(C)C | 34.5 |
| C=C[C@H](O/C=C/C1CCC1)C1CCC1 | 80.1 |

C6H8O2 (±0.4 kcal/mol):

| isomer | relative enthalpy (kcal/mol) |
| --- | --- |
| OCCc1ccoc1 | 0.0 |
| O=C[C@H]1C[C@@H]1[C@@H]1CO1 | 31.9 |
| C#CC1(C)OCCO1 | 34.5 |
| CCOC#C[C@H]1CO1 | 68.0 |

C13H12N2O2 (±0.3 kcal/mol):

| isomer | relative enthalpy (kcal/mol) |
| --- | --- |
| N#CC/C=C(\c1ccc([N+](=O)[O-])cc1)C1CC1 | 0.0 |
| N#CC/C=C(/c1ccc([N+](=O)[O-])cc1)C1CC1 | 0.1 |